Calculated geometry (gas phase, Å, at the energy minimum)

32
C12H17NO2
H -2.9182 2.5164 1.5521
H 1.0868 -2.0488 -2.3957
H -1.1466 2.9947 -2.6223
C 0.8079 -0.2320 -1.2625
C -0.2391 -1.6072 2.6291
O 0.8941 2.6961 -2.3882
C -1.7876 2.3842 -0.2672
C -0.8307 1.6721 -0.9872
H 2.5086 0.7610 -0.3654
H 2.9202 -0.6574 -1.3292
H 0.9940 3.3221 -1.6676
C 0.3470 -1.6214 -1.7185
H 1.2822 -3.0773 2.0716
H 0.9701 -2.8892 3.8108
N -0.0822 -1.0599 1.3826
C -0.2370 0.5173 -0.4471
C 2.1994 -0.2512 -0.6197
H -0.6014 -1.5525 -2.2500
O -0.9276 -1.1368 3.5131
H 0.5381 -1.5601 0.7780
H 0.9451 0.3437 -2.1734
C -0.6517 0.1061 0.8361
H 2.2634 -0.8503 0.2887
H 0.2037 -2.3344 -0.9059
C -1.6123 0.8273 1.5516
C 0.5157 -2.9027 2.8244
H -0.4979 1.4373 -3.1110
H -0.1988 -3.7238 2.7953
C -2.1755 1.9633 0.9952
H -2.2286 3.2692 -0.7071
C -0.4439 2.2067 -2.3425
H -1.8973 0.4873 2.5319
SMILES: CC(=O)Nc1cccc(CO)c1C(C)C